## Enthalpies of homolysis (calculated, gas phase, 298.15 K, ±2 kJ/mol)

### C[Si](C)(C)c1ccc(CNC2CCC3SCOC23)[nH]1

bond	radicals formed	enthalpy of homolysis (kJ/mol)
C-N	[CH2]c1ccc([Si](C)(C)C)[nH]1 + [NH]C1CCC2SCOC12	300
C-N	C[Si](C)(C)c1ccc(C[NH])[nH]1 + [CH]1CCC2SCOC12	352
C-H	C[Si](C)(C)c1ccc([CH]NC2CCC3SCOC23)[nH]1 + [H]	354
C-Si	[CH3] + C[Si](C)c1ccc(CNC2CCC3SCOC23)[nH]1	382
C-H	C[Si](C)(C)c1ccc(CN[C]2CCC3SCOC23)[nH]1 + [H]	385
C-H	C[Si](C)(C)c1ccc(CNC2CCC3S[CH]OC23)[nH]1 + [H]	387
C-H	C[Si](C)(C)c1ccc(CNC2CC[C]3SCOC32)[nH]1 + [H]	397
C-H	C[Si](C)(C)c1ccc(CNC2CCC3SCO[C]23)[nH]1 + [H]	401
N-H	C[Si](C)(C)C1=CC=C(CNC2CCC3SCOC23)[N]1 + [H]	404
N-H	C[Si](C)(C)c1ccc(C[N]C2CCC3SCOC23)[nH]1 + [H]	407
C-H	C[Si](C)(C)c1ccc(CNC2C[CH]C3SCOC23)[nH]1 + [H]	409
C-H	C[Si](C)(C)c1ccc(CNC2[CH]CC3SCOC23)[nH]1 + [H]	420
C-H	[CH2][Si](C)(C)c1ccc(CNC2CCC3SCOC23)[nH]1 + [H]	425
C-C	C[Si](C)(C)c1cc[c][nH]1 + [CH2]NC1CCC2SCOC12	441
C-Si	C[Si](C)C + [c]1ccc(CNC2CCC3SCOC23)[nH]1	475
C-H	C[Si](C)(C)c1[c]cc(CNC2CCC3SCOC23)[nH]1 + [H]	497
C-H	C[Si](C)(C)c1c[c]c(CNC2CCC3SCOC23)[nH]1 + [H]	500

### C#CCN(C)C(=O)CC#N

bond	radicals formed	enthalpy of homolysis (kJ/mol)
C-C	C#CCN(C)[C]=O + [CH2]C#N	321
C-N	C#C[CH2] + C[N]C(=O)CC#N	323
C-H	C#C[CH]N(C)C(=O)CC#N + [H]	346
C-N	C#CC[N]C(=O)CC#N + [CH3]	383
C-H	C#CCN(C)C(=O)[CH]C#N + [H]	386
C-N	C#CC[N]C + N#CC[C]=O	393
C-H	C#CCN([CH2])C(=O)CC#N + [H]	395
C-C	C#CCN(C)C([CH2])=O + [C]#N	482
C-C	[C]#C + [CH2]N(C)C(=O)CC#N	484
C-H	[C]#CCN(C)C(=O)CC#N + [H]	559

### CC#CC1CCC(c2ccc([N+](=O)[O-])cc2)CC1

bond	radicals formed	enthalpy of homolysis (kJ/mol)
C-N	CC#CC1CCC(c2cc[c]cc2)CC1 + O=[N+][O-]	312
C-H	CC#C[C]1CCC(c2ccc([N+](=O)[O-])cc2)CC1 + [H]	366
C-H	CC#CC1CC[C](c2ccc([N+](=O)[O-])cc2)CC1 + [H]	367
C-H	[CH2]C#CC1CCC(c2ccc([N+](=O)[O-])cc2)CC1 + [H]	381
C-H	CC#CC1C[CH]C(c2ccc([N+](=O)[O-])cc2)CC1 + [H]	415
C-H	CC#CC1[CH]CC(c2ccc([N+](=O)[O-])cc2)CC1 + [H]	420
C-C	CC#CC1CC[CH]CC1 + O=[N+]([O-])c1cc[c]cc1	435
C-H	CC#CC1CCC(c2[c]cc([N+](=O)[O-])cc2)CC1 + [H]	472
C-H	CC#CC1CCC(c2c[c]c([N+](=O)[O-])cc2)CC1 + [H]	482
C-C	[C]#CC + O=[N+]([O-])c1ccc(C2CC[CH]CC2)cc1	519
C-C	[CH3] + [C]#CC1CCC(c2ccc([N+](=O)[O-])cc2)CC1	523

### CC(N)CF

bond	radicals formed	enthalpy of homolysis (kJ/mol)
C-C	[CH3] + N[CH]CF	345
C-C	C[CH]N + [CH2]F	360
C-N	C[CH]CF + [NH2]	365
C-H	C[C](N)CF + [H]	381
C-H	CC(N)[CH]F + [H]	421
N-H	CC([NH])CF + [H]	424
C-H	[CH2]C(N)CF + [H]	427
C-F	[CH2]C(C)N + [F]	478

### COC(=O)C1CC(S(C)(=O)=O)CO1

bond	radicals formed	enthalpy of homolysis (kJ/mol)
C-S	COC(=O)C1C[CH]CO1 + C[S](=O)=O	294
C-S	COC(=O)C1CC([S](=O)=O)CO1 + [CH3]	302
C-H	COC(=O)[C]1CC(S(C)(=O)=O)CO1 + [H]	358
C-C	CO[C]=O + CS(=O)(=O)C1C[CH]OC1	362
C-O	[CH3] + CS(=O)(=O)C1COC(C([O])=O)C1	376
C-H	COC(=O)C1CC(S(C)(=O)=O)[CH]O1 + [H]	392
C-H	COC(=O)C1[CH]C(S(C)(=O)=O)CO1 + [H]	406
C-H	COC(=O)C1C[C](S(C)(=O)=O)CO1 + [H]	409
C-O	C[O] + CS(=O)(=O)C1COC([C]=O)C1	420
C-H	[CH2]OC(=O)C1CC(S(C)(=O)=O)CO1 + [H]	421
C-H	[CH2]S(=O)(=O)C1COC(C(=O)OC)C1 + [H]	435

### COc1ncccc1P(C)C

bond	radicals formed	enthalpy of homolysis (kJ/mol)
C-O	[CH3] + CP(C)c1cccnc1[O]	296
C-P	COc1ncccc1[P]C + [CH3]	303
C-P	COc1[c]cccn1 + C[P]C	368
C-H	[CH2]P(C)c1cccnc1OC + [H]	411
C-H	[CH2]Oc1ncccc1P(C)C + [H]	412
C-O	C[O] + CP(C)c1[c]nccc1	435
C-H	COc1n[c]ccc1P(C)C + [H]	453
C-H	COc1ncc[c]c1P(C)C + [H]	464
C-H	COc1nc[c]cc1P(C)C + [H]	478

### N#CCOC(=O)NCC1CC1

bond	radicals formed	enthalpy of homolysis (kJ/mol)
C-O	[CH2]C#N + [O]C(=O)NCC1CC1	322
C-H	N#C[CH]OC(=O)NCC1CC1 + [H]	375
C-H	N#CCOC(=O)N[CH]C1CC1 + [H]	391
C-C	[CH2]NC(=O)OCC#N + [CH]1CC1	392
C-N	N#CCOC([NH])=O + [CH2]C1CC1	400
C-O	N#CC[O] + O=[C]NCC1CC1	419
C-N	N#CCO[C]=O + [NH]CC1CC1	438
C-H	N#CCOC(=O)NC[C]1CC1 + [H]	447
N-H	N#CCOC(=O)[N]CC1CC1 + [H]	451
C-H	N#CCOC(=O)NCC1[CH]C1 + [H]	456
C-C	[C]#N + [CH2]OC(=O)NCC1CC1	480

### N#Cc1ccc(C=CC(=O)CC2CC2)cc1

bond	radicals formed	enthalpy of homolysis (kJ/mol)
C-C	N#Cc1ccc(C=C[C]=O)cc1 + [CH2]C1CC1	338
C-H	N#Cc1ccc(C=CC(=O)[CH]C2CC2)cc1 + [H]	362
C-C	[CH2]C(=O)C=Cc1ccc(C#N)cc1 + [CH]1CC1	385
C-C	[CH]=Cc1ccc(C#N)cc1 + O=[C]CC1CC1	402
C-H	N#Cc1ccc([C]=CC(=O)CC2CC2)cc1 + [H]	427
C-H	N#Cc1ccc(C=CC(=O)C[C]2CC2)cc1 + [H]	445
C-H	N#Cc1ccc(C=CC(=O)CC2[CH]C2)cc1 + [H]	455
C-H	N#Cc1ccc(C=[C]C(=O)CC2CC2)cc1 + [H]	458
C-H	N#Cc1c[c]c(C=CC(=O)CC2CC2)cc1 + [H]	477
C-H	N#Cc1[c]cc(C=CC(=O)CC2CC2)cc1 + [H]	480
C-C	N#Cc1cc[c]cc1 + [CH]=CC(=O)CC1CC1	489
C-C	[C]#N + O=C(C=Cc1cc[c]cc1)CC1CC1	559